A relaxed molecule, calculated positions (Å). Atoms in the order of the SMILES, hydrogens last

Positions:
O1 -0.112 1.798 -2.943
N2 -0.880 1.032 -2.046
C3 -0.877 1.513 -0.857
C4 -1.707 0.718 0.120
O5 -0.917 0.214 1.185
C6 -0.167 -0.906 0.967
C7 0.578 -1.337 2.066
C8 1.358 -2.477 1.971
C9 1.408 -3.201 0.781
C10 0.670 -2.763 -0.307
C11 -0.120 -1.616 -0.229
B12 -0.126 2.819 -0.349
O13 -0.528 3.292 0.855
O14 0.846 3.449 -1.046
H15 -0.186 1.299 -3.759
H16 -2.243 -0.080 -0.394
H17 -2.424 1.379 0.602
H18 0.522 -0.765 2.982
H19 1.928 -2.804 2.830
H20 2.017 -4.090 0.708
H21 0.704 -3.311 -1.239
H22 -0.668 -1.287 -1.098
H23 -0.044 4.081 1.110
H24 0.968 3.046 -1.911

SMILES: O/N=C(/COc1ccccc1)B(O)O